Reaction enthalpies from bond strengths, calculated (isolated molecules, 298.15 K, bond dissociation enthalpies in kJ/mol, machine-learned potential, ±1.9 kJ/mol)

C=C(C)C1CC1 + OO -> C=C(CO)C1CC1 + O
Broken: C-H in C=C(C)C1CC1 373.4, O-O in OO 209.5
Formed: C-O in C=C(CO)C1CC1 339.4, H-O in O 496.4
ΔH = 582.9 - 835.8 = -252.9 kJ/mol

O=Cc1ccc(S)[nH]1 + [H][H] -> S + O=Cc1ccc[nH]1
Broken: S-C in O=Cc1ccc(S)[nH]1 395.0, H-H in [H][H] 435.4
Formed: S-H in S 380.5, C-H in O=Cc1ccc[nH]1 500.3
ΔH = 830.4 - 880.8 = -50.4 kJ/mol

C=CCN=CC[N+](=O)[O-] + [H][H] -> C[N+](=O)[O-] + C=CCN=C
Broken: C-C in C=CCN=CC[N+](=O)[O-] 369.6, H-H in [H][H] 435.4
Formed: C-H in C[N+](=O)[O-] 422.7, C-H in C=CCN=C 406.3
ΔH = 805.0 - 829.0 = -24.0 kJ/mol

C1=CC1C1CO1 + CCl -> C + ClC1OC1C1C=C1
Broken: H-C in C1=CC1C1CO1 432.2, C-Cl in CCl 349.7
Formed: H-C in C 438.0, C-Cl in ClC1OC1C1C=C1 373.7
ΔH = 781.9 - 811.7 = -29.8 kJ/mol

CC(=O)c1cc[nH]n1 + Br -> CC(=O)c1cc(Br)[nH]n1 + [H][H]
Broken: C-H in CC(=O)c1cc[nH]n1 501.4, Br-H in Br 364.7
Formed: C-Br in CC(=O)c1cc(Br)[nH]n1 359.0, H-H in [H][H] 435.4
ΔH = 866.1 - 794.4 = 71.7 kJ/mol